## Enthalpies of isomers (calculated, gas phase, 298.15 K)

### C13H17NO3S (±0.8 kcal/mol)

isomer	enthalpy above the lowest of these (kcal/mol)
NS(=O)(=O)c1cccc(O[C@@]23CCC[C@@H]2CC3)c1	33.5
O=S(=O)(c1ccccc1)[C@@]12CC[C@@H]1COCNC2	45.1
Cc1ccoc1C(=O)NC(=O)[C@@H]1CCCC[C@@H]1S	0.0
NCc1ccc(OC(=O)[C@@H]2COCCCS2)cc1	26.0
CC(=O)c1c(S(C)(=O)=O)cc(N)c2c1CCCC2	7.2
O=[N+]([O-])c1ccc([C@@H](O)[C@@H]2CCCSCC2)cc1	73.5

### C13H18N2OS (±0.3 kcal/mol)

isomer	enthalpy above the lowest of these (kcal/mol)
c1cnc2c(c1)[C@@H](OC[C@H]1CCSC1)CCN2	0.0
c1cnc2c(c1)[C@@H](OC[C@@H]1CCSC1)CCN2	0.0